Enthalpies of homolysis of CS(=O)C1C(=O)NC1CCl (computed, isolated molecules, 298.15 K, from a machine-learned potential, ±0.5 kcal/mol)

bond  radicals formed                                enthalpy of homolysis (kcal/mol)
N-H   CS(=O)C1C(=O)[N]C1CCl + [H] (hydrogen atom)    109.2
C-H   [CH2]S(=O)C1C(=O)NC1CCl + [H] (hydrogen atom)  101.9
C-H   CS(=O)[C]1C(=O)NC1CCl + [H] (hydrogen atom)    99.2
C-H   CS(=O)C1C(=O)NC1[CH]Cl + [H] (hydrogen atom)   98.2
C-H   CS(=O)C1[C](CCl)NC1=O + [H] (hydrogen atom)    96.0
C-C   CS(=O)C1[CH]NC1=O + [CH2]Cl                    88.7
C-Cl  [CH2]C1NC(=O)C1S(C)=O + [Cl] (chlorine atom)   84.1
C-S   [CH3] (methyl radical) + O=[S]C1C(=O)NC1CCl    56.3
C-S   C[S]=O + O=C1[CH]C(CCl)N1                      55.2